# Calculated geometry (gas phase, Å, at the energy minimum)

18
C4H6F3NO4
F 2.111 2.062 -0.922
N 0.058 0.567 -0.054
H -0.318 -1.971 0.972
C -1.337 -1.957 0.578
O 1.076 0.075 -0.888
H -2.004 -1.535 1.331
O 1.683 0.478 1.520
H -1.946 0.554 0.264
F 0.653 1.639 -2.429
H 1.788 0.584 2.472
O -1.410 -1.230 -0.637
F 2.514 0.553 -2.405
C -1.268 0.143 -0.484
H -1.452 0.581 -1.459
C 0.370 0.590 1.296
H -1.635 -2.974 0.346
O -0.464 0.748 2.150
C 1.582 1.093 -1.651
SMILES: COCN(OC(F)(F)F)C(=O)O

18
C4H9NO3S
H -2.228 2.395 0.463
H 2.110 -0.008 1.272
N 0.416 0.863 0.473
S 1.206 1.513 -0.879
H 0.769 -0.546 -2.038
O -1.370 2.195 0.071
H -0.719 -2.106 1.462
C 0.539 0.501 -2.207
H -0.532 0.662 -2.303
H 0.575 -0.319 2.153
O 0.986 -1.449 0.478
H -1.004 -1.373 -0.127
C 1.054 -0.240 1.177
C -0.320 -1.998 0.452
O -1.431 0.791 1.821
H 1.034 0.844 -3.115
H -0.241 -2.972 -0.021
C -0.843 1.248 0.868
SMILES: COCN(SC)C(=O)O